# Reaction energies, computed (isolated molecules, 298.15 K, from a machine-learned potential, ±0.7 kcal/mol)

| reaction | type | ΔH (kcal/mol) |
| --- | --- | --- |
| CC(=O)c1nc([N+](=O)[O-])oc1[N+](=O)[O-] + O -> CC(=O)c1coc([N+](=O)[O-])n1 + O[N+](=O)[O-] | reverse of the nitration of the aromatic ring with nitric acid | 12.6 |
| CC(O)c1coc([N+](=O)[O-])n1 -> CC(=O)c1coc([N+](=O)[O-])n1 + [H][H] | reverse of the hydrogenation of the C=O bond | 14.3 |
| CC(O)(O)c1coc([N+](=O)[O-])n1 -> CC(=O)c1coc([N+](=O)[O-])n1 + O | reverse of the hydration of the carbonyl group | 3.3 |
| CC(=O)c1coc(N)n1 + 2 O -> CC(=O)c1coc([N+](=O)[O-])n1 + 3 [H][H] | reverse of the reduction of the nitro group with hydrogen | 127.0 |
| CC(O)(C#N)c1coc([N+](=O)[O-])n1 -> CC(=O)c1coc([N+](=O)[O-])n1 + C#N | reverse of the addition of hydrogen cyanide to the carbonyl group | 6.9 |
| CC=O + Cc1coc([N+](=O)[O-])n1 -> CC(=O)c1coc([N+](=O)[O-])n1 + C | reverse of the exchange of groups with methane | -7.2 |
| CC + O=Cc1coc([N+](=O)[O-])n1 -> CC(=O)c1coc([N+](=O)[O-])n1 + C | reverse of the exchange of groups with methane | -11.4 |
| CN=C(C)c1coc([N+](=O)[O-])n1 + O -> CC(=O)c1coc([N+](=O)[O-])n1 + CN | reverse of the imine formation with methylamine | 2.5 |
| Cc1c(F)c(N(C)Cc2nnon2)nc([N+](=O)[O-])c1S(C)(=O)=O + O -> Cc1c(S(C)(=O)=O)cnc(N(C)Cc2nnon2)c1F + O[N+](=O)[O-] | reverse of the nitration of the aromatic ring with nitric acid | 21.8 |
| Cc1c(S(C)(=O)=O)cnc(N(C)C(Cl)c2nnon2)c1F + Cl -> Cc1c(S(C)(=O)=O)cnc(N(C)Cc2nnon2)c1F + ClCl | reverse of the chlorination of a saturated carbon | 26.6 |
| Cc1c(S(=O)(=O)CCl)cnc(N(C)Cc2nnon2)c1F + Cl -> Cc1c(S(C)(=O)=O)cnc(N(C)Cc2nnon2)c1F + ClCl | reverse of the chlorination of a saturated carbon | 22.8 |
| Cc1c(S(C)(=O)=O)cnc(N(C)C)c1F + Cc1nnon1 -> Cc1c(S(C)(=O)=O)cnc(N(C)Cc2nnon2)c1F + C | reverse of the exchange of groups with methane | -1.6 |
| Cc1c(F)c(N(C)Cc2nnon2)nc(Cl)c1S(C)(=O)=O + Cl -> Cc1c(S(C)(=O)=O)cnc(N(C)Cc2nnon2)c1F + ClCl | reverse of the chlorination of the aromatic ring | 23.5 |